# Computed conformers (isolated molecules, atoms numbered as in the SMILES, hydrogens last, ±0.4 kJ/mol)

## CN(c1cnncn1)S(=O)(=O)C1CCCCC1

{"conformer": "1", "shape": "C1-N2-C3-C4 -180°; C1-N2-S9-O10 143°; N2-S9-C12-C13 59°; S9 on C12 equatorial", "delta_e_kj_per_mol": 0.0}
{"conformer": "2", "shape": "C1-N2-C3-C4 177°; C1-N2-S9-O10 -143°; N2-S9-C12-C13 178°; S9 on C12 equatorial", "delta_e_kj_per_mol": 0.0}
{"conformer": "3", "shape": "C1-N2-C3-C4 165°; C1-N2-S9-O10 -47°; N2-S9-C12-C13 -178°; S9 on C12 equatorial", "delta_e_kj_per_mol": 1.7}

## CN(c1cnnnc1O)[C@@H](S)C(N)=O

{"conformer": "1", "shape": "C1-N2-C3-C4 10°; N7-C8-O9-H19 0°; C1-N2-C10-S11 -52°; N2-C10-S11-H21 92°; N2-C10-C12-N13 83°", "delta_e_kj_per_mol": 0.0}
{"conformer": "2", "shape": "C1-N2-C3-C4 9°; N7-C8-O9-H19 0°; C1-N2-C10-S11 -58°; N2-C10-S11-H21 -64°; N2-C10-C12-N13 49°", "delta_e_kj_per_mol": 5.4}
{"conformer": "3", "shape": "C1-N2-C3-C4 -131°; N7-C8-O9-H19 0°; C1-N2-C10-S11 66°; N2-C10-S11-H21 133°; N2-C10-C12-N13 41°", "delta_e_kj_per_mol": 11.3}
{"conformer": "4", "shape": "C1-N2-C3-C4 9°; N7-C8-O9-H19 2°; C1-N2-C10-S11 96°; N2-C10-S11-H21 66°; N2-C10-C12-N13 -161°", "delta_e_kj_per_mol": 14.0}
{"conformer": "5", "shape": "C1-N2-C3-C4 -3°; N7-C8-O9-H19 -4°; C1-N2-C10-S11 100°; N2-C10-S11-H21 140°; N2-C10-C12-N13 33°", "delta_e_kj_per_mol": 17.4}

## CN(c1cnno1)P(C)C

{"conformer": "1", "shape": "C1-N2-C3-C4 0°; C1-N2-P8-C9 128°", "delta_e_kj_per_mol": 0.0}
{"conformer": "2", "shape": "C1-N2-C3-C4 179°; C1-N2-P8-C9 55°", "delta_e_kj_per_mol": 2.6}
{"conformer": "3", "shape": "C1-N2-C3-C4 0°; C1-N2-P8-C9 55°", "delta_e_kj_per_mol": 7.9}
{"conformer": "4", "shape": "C1-N2-C3-C4 -180°; C1-N2-P8-C9 127°", "delta_e_kj_per_mol": 8.5}
{"conformer": "5", "shape": "C1-N2-C3-C4 -8°; C1-N2-P8-C9 134°", "delta_e_kj_per_mol": 19.1}

## CN(c1cnoc1)[C@@H]1CC[C@@H](C=O)[C@H](C(=O)O)[C@H]1C#N

{"conformer": "1", "shape": "C1-N2-C3-C4 172°; C1-N2-C8-C9 51°; C10-C11-C12-O13 122°; C11-C14-C15-O16 -43°; C14-C15-O17-H34 177°; N2 on C8 equatorial; C12 on C11 equatorial; C15 on C14 equatorial; C19 on C18 equatorial", "delta_e_kj_per_mol": 0.0}
{"conformer": "2", "shape": "C1-N2-C3-C4 50°; C1-N2-C8-C9 -72°; C10-C11-C12-O13 121°; C11-C14-C15-O16 -42°; C14-C15-O17-H34 177°; N2 on C8 equatorial; C12 on C11 equatorial; C15 on C14 equatorial; C19 on C18 equatorial", "delta_e_kj_per_mol": 2.2}
{"conformer": "3", "shape": "C1-N2-C3-C4 30°; C1-N2-C8-C9 61°; C10-C11-C12-O13 123°; C11-C14-C15-O16 -43°; C14-C15-O17-H34 177°; N2 on C8 equatorial; C12 on C11 equatorial; C15 on C14 equatorial; C19 on C18 equatorial", "delta_e_kj_per_mol": 4.6}
{"conformer": "4", "shape": "C1-N2-C3-C4 -152°; C1-N2-C8-C9 -73°; C10-C11-C12-O13 -107°; C11-C14-C15-O16 -92°; C14-C15-O17-H34 -176°; N2 on C8 equatorial; C12 on C11 equatorial; C15 on C14 equatorial; C19 on C18 equatorial", "delta_e_kj_per_mol": 8.6}
{"conformer": "5", "shape": "C1-N2-C3-C4 151°; C1-N2-C8-C9 -142°; C10-C11-C12-O13 -103°; C11-C14-C15-O16 89°; C14-C15-O17-H34 178°; N2 on C8 equatorial; C12 on C11 equatorial; C15 on C14 equatorial; C19 on C18 equatorial", "delta_e_kj_per_mol": 11.0}

## CN(c1cnoc1C(F)(F)F)[C@@H]1[C@@H](Br)CC[C@]1(Cl)[C@@H](N)CCO

{"conformer": "1", "shape": "C1-N2-C3-C4 -146°; O6-C7-C8-F9 -26°; C1-N2-C12-C13 21°; C16-C17-C19-N20 -60°; C17-C19-N20-H35 -162°; hydrogen bond N20-H···O23 2.29 Å", "delta_e_kj_per_mol": 0.0}
{"conformer": "2", "shape": "C1-N2-C3-C4 -147°; O6-C7-C8-F9 92°; C1-N2-C12-C13 25°; C16-C17-C19-N20 47°; C17-C19-N20-H35 59°; hydrogen bond O23-H···N20 2.01 Å", "delta_e_kj_per_mol": 5.1}
{"conformer": "3", "shape": "C1-N2-C3-C4 -151°; O6-C7-C8-F9 -136°; C1-N2-C12-C13 -153°; C16-C17-C19-N20 -67°; C17-C19-N20-H35 -96°", "delta_e_kj_per_mol": 5.9}
{"conformer": "4", "shape": "C1-N2-C3-C4 107°; O6-C7-C8-F9 -62°; C1-N2-C12-C13 -57°; C16-C17-C19-N20 -80°; C17-C19-N20-H35 71°; hydrogen bond O23-H···N20 2.03 Å", "delta_e_kj_per_mol": 7.2}
{"conformer": "5", "shape": "C1-N2-C3-C4 -146°; O6-C7-C8-F9 -140°; C1-N2-C12-C13 30°; C16-C17-C19-N20 -58°; C17-C19-N20-H35 94°", "delta_e_kj_per_mol": 8.9}

## CN(c1cnoc1C(F)(F)F)[C@@H]1[C@H](Br)CC[C@@]1(Cl)[C@@H](N)CCO

{"conformer": "1", "shape": "C1-N2-C3-C4 10°; O6-C7-C8-F9 -26°; C1-N2-C12-C13 84°; C16-C17-C19-N20 -178°; C17-C19-N20-H35 -163°", "delta_e_kj_per_mol": 0.0}
{"conformer": "2", "shape": "C1-N2-C3-C4 167°; O6-C7-C8-F9 137°; C1-N2-C12-C13 93°; C16-C17-C19-N20 -55°; C17-C19-N20-H35 -57°; hydrogen bond O23-H···N20 2.01 Å", "delta_e_kj_per_mol": 3.6}
{"conformer": "3", "shape": "C1-N2-C3-C4 -161°; O6-C7-C8-F9 -140°; C1-N2-C12-C13 57°; C16-C17-C19-N20 165°; C17-C19-N20-H35 -173°", "delta_e_kj_per_mol": 9.4}
{"conformer": "4", "shape": "C1-N2-C3-C4 149°; O6-C7-C8-F9 26°; C1-N2-C12-C13 54°; C16-C17-C19-N20 52°; C17-C19-N20-H35 104°", "delta_e_kj_per_mol": 12.1}
{"conformer": "5", "shape": "C1-N2-C3-C4 -19°; O6-C7-C8-F9 26°; C1-N2-C12-C13 84°; C16-C17-C19-N20 -176°; C17-C19-N20-H35 174°", "delta_e_kj_per_mol": 14.7}